Calculated conformers (isolated molecules, atoms numbered as in the SMILES, hydrogens last, ±0.004 eV)

CP(C)[C@H]1C=CCC[C@H]1N

conformer: shape | ΔE (eV)
1: C1-P2-C4-C5 50°; C8-C9-N10-H25 -173° | 0.000
2: C1-P2-C4-C5 73°; C8-C9-N10-H25 73° | 0.019
3: C1-P2-C4-C5 -27°; C8-C9-N10-H25 -55° | 0.023
4: C1-P2-C4-C5 -31°; C8-C9-N10-H25 73° | 0.034
5: C1-P2-C4-C5 168°; C8-C9-N10-H25 169° | 0.062

CP(C)[C@H]1C=CCC[C@@H]1N

1: C1-P2-C4-C5 61°; C8-C9-N10-H25 -180° | 0.000
2: C1-P2-C4-C5 59°; C8-C9-N10-H25 173° | 0.022
3: C1-P2-C4-C5 56°; C8-C9-N10-H25 61° | 0.056
4: C1-P2-C4-C5 -33°; C8-C9-N10-H25 -64° | 0.073
5: C1-P2-C4-C5 -168°; C8-C9-N10-H25 58° | 0.110